**Vibrations, computed (gas phase, harmonic)**

CSc1ccsc1O[C@@H](C)OC[C@@H]1CC(NO)(NO)CS1, C12H20N2O4S3

Frequencies (harmonic, cm-1): 20, 38, 45, 49, 68, 83, 103, 106, 121, 135, 142, 166, 173, 192, 208, 218, 230, 234, 268, 284, 294, 317, 327, 352, 376, 384, 406, 412, 423, 432, 469, 486, 535, 566, 570, 591, 599, 657, 659, 698, 710, 736, 763, 782, 812, 833, 862, 880, 880, 895, 896, 908, 939, 941, 966, 984, 997, 1018, 1030, 1051, 1062, 1106, 1108, 1117, 1125, 1134, 1154, 1177, 1185, 1213, 1227, 1254, 1261, 1282, 1311, 1319, 1337, 1359, 1364, 1386, 1388, 1401, 1403, 1407, 1418, 1433, 1475, 1477, 1484, 1487, 1494, 1494, 1499, 1499, 1505, 1519, 1571, 3016, 3049, 3055, 3058, 3062, 3074, 3099, 3120, 3131, 3132, 3144, 3145, 3149, 3158, 3228, 3256, 3468, 3482, 3693, 3843
Zero-point energy: 206.0 kcal/mol
Entropy at 298.15 K (vibrations below 60 cm^-1 counted as 60): 659.1 J/(mol K)
Rotational constants (GHz): 0.304, 0.209, 0.157

CSc1cn[nH]c1CCCCC(F)(F)F, C9H13F3N2S

Frequencies (harmonic, cm-1): 18, 21, 36, 71, 83, 110, 129, 138, 156, 176, 217, 236, 278, 325, 366, 386, 409, 476, 496, 534, 544, 574, 654, 668, 689, 712, 724, 770, 853, 854, 884, 892, 946, 972, 992, 997, 1049, 1076, 1084, 1115, 1122, 1141, 1179, 1200, 1225, 1254, 1285, 1309, 1320, 1340, 1350, 1353, 1356, 1369, 1398, 1435, 1449, 1473, 1486, 1488, 1490, 1496, 1504, 1518, 1601, 3021, 3044, 3045, 3052, 3065, 3066, 3094, 3101, 3122, 3147, 3151, 3252, 3673
Zero-point energy: 138.2 kcal/mol
Entropy at 298.15 K (vibrations below 60 cm^-1 counted as 60): 532.1 J/(mol K)
Rotational constants (GHz): 0.795, 0.278, 0.247

CSc1cnc(B(O)O)o1, C4H6BNO3S

Frequencies (harmonic, cm-1): 40, 65, 101, 116, 160, 165, 274, 324, 334, 447, 506, 537, 612, 629, 643, 667, 724, 753, 863, 957, 980, 981, 999, 1019, 1059, 1138, 1143, 1204, 1294, 1356, 1401, 1469, 1475, 1493, 1537, 1585, 3058, 3156, 3161, 3279, 3817, 3861
Zero-point energy: 70.6 kcal/mol
Entropy at 298.15 K (vibrations below 60 cm^-1 counted as 60): 422.8 J/(mol K)
Rotational constants (GHz): 2.702, 0.604, 0.518